# Electron affinities of radicals, computed (gas phase, 298.15 K, from a machine-learned potential, ±2 kJ/mol)

| radical | anion | electron affinity (kJ/mol) |
| --- | --- | --- |
| [O]Cc1cncc(O)c1 | [O-]Cc1cncc(O)c1 | 238 |
| [O]c1cncc(CO)c1 | [O-]c1cncc(CO)c1 | 264 |